Tautomeric equilibria, calculated (isolated molecules, 298.15 K, ±3 kJ/mol)

{"tautomer_a": "O=CCOCc1ccccc1", "tautomer_b": "OC=COCc1ccccc1", "delta_h_a_to_b_kj_per_mol": 39, "delta_g_a_to_b_kj_per_mol": 43}
{"tautomer_a": "NC=CC=CC1CCC1", "tautomer_b": "N=CCC=CC1CCC1", "delta_h_a_to_b_kj_per_mol": 19, "delta_g_a_to_b_kj_per_mol": 19}
{"tautomer_a": "CC(C)c1cnc(N)s1", "tautomer_b": "CC(C)c1c[nH]c(=N)s1", "delta_h_a_to_b_kj_per_mol": 34, "delta_g_a_to_b_kj_per_mol": 33}
{"tautomer_a": "O=C1OC([N+](=O)[O-])CC1Cc1ccccc1", "tautomer_b": "[O-][NH+](O)c1cc(Cc2ccccc2)c(O)o1", "delta_h_a_to_b_kj_per_mol": 202, "delta_g_a_to_b_kj_per_mol": 198}
{"tautomer_a": "O=C1OC([N+](=O)[O-])CC1Cc1ccccc1", "tautomer_b": "O=C1OC([NH+]([O-])O)=CC1Cc1ccccc1", "delta_h_a_to_b_kj_per_mol": 161, "delta_g_a_to_b_kj_per_mol": 159}
{"tautomer_a": "O=C1OC([N+](=O)[O-])CC1Cc1ccccc1", "tautomer_b": "[O-][N+](O)=C1CC(Cc2ccccc2)=C(O)O1", "delta_h_a_to_b_kj_per_mol": 156, "delta_g_a_to_b_kj_per_mol": 154}
{"tautomer_a": "O=C1OC([N+](=O)[O-])CC1Cc1ccccc1", "tautomer_b": "O=C1OC(=[N+]([O-])O)CC1Cc1ccccc1", "delta_h_a_to_b_kj_per_mol": 68, "delta_g_a_to_b_kj_per_mol": 69}